## Calculated vibrations (gas phase, harmonic)

### COC(=O)/C(C)=C/[SiH3], C5H10O2Si

Vibrational wavenumbers, cm⁻¹: 49, 72, 106, 129, 135, 159, 183, 223, 327, 352, 412, 470, 581, 646, 704, 748, 796, 859, 902, 946, 966, 967, 976, 1057, 1063, 1138, 1186, 1223, 1272, 1371, 1431, 1475, 1480, 1488, 1496, 1508, 1655, 1770, 2248, 2250, 2265, 3048, 3065, 3117, 3134, 3147, 3164, 3179
Zero-point energy: 364.5 kJ/mol
Entropy at 298.15 K (vibrations below 60 cm^-1 counted as 60): 423.9 J/(mol K)
Rotational constants (GHz): 3.426, 0.874, 0.708

### CC[C@H]1CCC(=O)[C@@H](S)C1, C8H14OS

Vibrational wavenumbers, cm⁻¹: 50, 81, 119, 162, 166, 218, 255, 265, 314, 332, 365, 437, 455, 476, 559, 703, 722, 776, 824, 831, 890, 914, 942, 966, 988, 1034, 1064, 1077, 1089, 1117, 1130, 1164, 1185, 1244, 1247, 1278, 1297, 1312, 1332, 1348, 1363, 1377, 1393, 1404, 1421, 1479, 1488, 1495, 1504, 1510, 1516, 1772, 2681, 2990, 3021, 3024, 3029, 3035, 3039, 3042, 3061, 3082, 3098, 3113, 3123, 3123
Zero-point energy: 543.8 kJ/mol
Entropy at 298.15 K (vibrations below 60 cm^-1 counted as 60): 429.2 J/(mol K)
Rotational constants (GHz): 1.666, 0.761, 0.552

### C[C@H]([C@H]1CC[C@@H]2Cc3ocnc3[C@H]2CC1)[C@@H]1CC[C@@H]2N[C@H]2C1, C19H28N2O

Vibrational wavenumbers, cm⁻¹: 26, 31, 55, 82, 95, 120, 133, 164, 184, 201, 205, 220, 247, 254, 262, 307, 344, 346, 369, 383, 406, 411, 433, 451, 461, 492, 496, 507, 569, 573, 623, 638, 676, 736, 748, 763, 806, 816, 820, 829, 832, 869, 876, 892, 908, 920, 936, 948, 951, 953, 959, 976, 1016, 1019, 1025, 1035, 1042, 1046, 1050, 1076, 1086, 1090, 1100, 1104, 1125, 1130, 1142, 1155, 1162, 1173, 1180, 1196, 1213, 1231, 1239, 1246, 1250, 1255, 1266, 1274, 1280, 1289, 1294, 1299, 1315, 1320, 1321, 1328, 1336, 1342, 1348, 1355, 1359, 1369, 1370, 1385, 1395, 1397, 1402, 1412, 1417, 1420, 1426, 1483, 1485, 1489, 1493, 1493, 1496, 1503, 1505, 1508, 1510, 1520, 1521, 1691, 2984, 3002, 3005, 3015, 3020, 3022, 3025, 3030, 3032, 3033, 3034, 3036, 3044, 3050, 3054, 3059, 3071, 3081, 3082, 3093, 3094, 3104, 3106, 3116, 3126, 3134, 3283, 3500
Zero-point energy: 1174.4 kJ/mol
Entropy at 298.15 K (vibrations below 60 cm^-1 counted as 60): 587.2 J/(mol K)
Rotational constants (GHz): 0.642, 0.118, 0.112

### C[C@](O)(/C=N\O)C[C@H]1NCC[C@@]1(N)F, C8H16FN3O2

Vibrational wavenumbers, cm⁻¹: 30, 46, 70, 103, 138, 174, 203, 226, 247, 261, 275, 310, 321, 362, 378, 407, 421, 443, 460, 515, 573, 610, 637, 659, 680, 724, 786, 810, 814, 832, 873, 894, 910, 930, 955, 962, 982, 992, 1017, 1039, 1077, 1108, 1123, 1162, 1172, 1222, 1245, 1258, 1263, 1300, 1323, 1329, 1336, 1345, 1370, 1377, 1397, 1402, 1426, 1460, 1469, 1486, 1489, 1498, 1504, 1518, 1671, 1703, 3039, 3049, 3061, 3069, 3084, 3125, 3128, 3131, 3144, 3147, 3175, 3471, 3523, 3612, 3616, 3843
Zero-point energy: 671.8 kJ/mol
Entropy at 298.15 K (vibrations below 60 cm^-1 counted as 60): 494.0 J/(mol K)
Rotational constants (GHz): 1.040, 0.482, 0.424

### CO[C@H]1NC[C@H](O)CC[C@@H]1Sc1ccccc1C(C)=O, C15H21NO3S

Vibrational wavenumbers, cm⁻¹: 16, 35, 49, 61, 70, 85, 106, 113, 135, 149, 165, 195, 213, 216, 261, 281, 289, 304, 307, 330, 353, 368, 402, 405, 412, 453, 466, 496, 528, 541, 570, 599, 619, 667, 680, 740, 752, 767, 777, 784, 797, 879, 889, 894, 949, 974, 980, 988, 1004, 1011, 1042, 1046, 1054, 1070, 1076, 1096, 1108, 1117, 1147, 1150, 1157, 1175, 1181, 1190, 1206, 1217, 1249, 1258, 1260, 1270, 1306, 1308, 1316, 1321, 1369, 1384, 1392, 1393, 1400, 1402, 1410, 1437, 1465, 1468, 1470, 1480, 1482, 1486, 1489, 1495, 1497, 1522, 1525, 1606, 1631, 1732, 3000, 3007, 3010, 3026, 3035, 3048, 3048, 3049, 3066, 3089, 3097, 3100, 3128, 3146, 3153, 3183, 3192, 3200, 3210, 3543, 3830
Zero-point energy: 904.0 kJ/mol
Entropy at 298.15 K (vibrations below 60 cm^-1 counted as 60): 613.4 J/(mol K)
Rotational constants (GHz): 0.481, 0.219, 0.191

### CO[C@H]1NC[C@@H](O)CC[C@H]1Sc1ccccc1C(C)=O, C15H21NO3S

Vibrational wavenumbers, cm⁻¹: 16, 35, 45, 57, 80, 90, 107, 122, 132, 151, 171, 177, 192, 240, 250, 274, 279, 293, 321, 327, 378, 383, 392, 403, 454, 482, 496, 543, 589, 601, 609, 611, 639, 655, 686, 742, 758, 765, 771, 776, 846, 870, 890, 905, 940, 953, 969, 971, 985, 1005, 1034, 1043, 1050, 1055, 1071, 1098, 1109, 1122, 1132, 1150, 1152, 1177, 1192, 1201, 1208, 1231, 1254, 1259, 1263, 1297, 1303, 1312, 1327, 1336, 1363, 1374, 1388, 1391, 1393, 1405, 1435, 1465, 1466, 1470, 1480, 1484, 1490, 1502, 1503, 1504, 1506, 1519, 1525, 1607, 1634, 1747, 3000, 3022, 3026, 3035, 3044, 3051, 3054, 3070, 3071, 3088, 3097, 3102, 3125, 3149, 3163, 3182, 3187, 3197, 3209, 3567, 3693
Zero-point energy: 906.7 kJ/mol
Entropy at 298.15 K (vibrations below 60 cm^-1 counted as 60): 608.3 J/(mol K)
Rotational constants (GHz): 0.544, 0.219, 0.194